**Acidities, calculated (gas phase, 298.15 K, ±0.5 kcal/mol)**

**C=Cc1cc(S)cc(CO)n1**

ion formed,atom,deprotonation enthalpy (kcal/mol)
C=Cc1cc([S-])cc(CO)n1,S,326.4
C=Cc1cc(S)cc(C[O-])n1,O,365.5

**CC(N=[N+]=[N-])C(N)=O**

ion formed,atom,deprotonation enthalpy (kcal/mol)
CC(N=[N+]=[N-])C([NH-])=O,N,351.9
C[C-](N=[N+]=[N-])C(N)=O,C,362.4